Computed electron affinities of radicals (gas phase, 298.15 K, ±0.4 kcal/mol):

radical        anion           electron affinity (kcal/mol)
O=C[CH]C=CF    O=C[CH-]C=CF    45.6
O=C[CH]C=CCl   O=C[CH-]C=CCl   49.9
O=C[CH]C=CCCO  O=C[CH-]C=CCCO  50.7
O=C[CH]C=CCCl  O=C[CH-]C=CCCl  53.3
[O]CCC=CCC=O   O=CCC=CCC[O-]   54.8